Tautomeric equilibria (computed, gas phase, 298.15 K, from a machine-learned potential, ±0.5 kcal/mol)

tautomer A: tautomer B; ΔH (A to B) (kcal/mol); ΔG (A to B) (kcal/mol)
C=C(O)N=C1CC(OC(C)=O)=NN1: CC(=O)Nc1cc(OC(C)=O)n[nH]1; -36.5; -36.6
C=C(O)Nc1cc(OC(C)=O)[nH]n1: CC(=O)Nc1cc(OC(C)=O)n[nH]1; -24.5; -25.0
C=C(O)N=c1cc(OC(C)=O)[nH][nH]1: CC(=O)Nc1cc(OC(C)=O)n[nH]1; -42.2; -43.0
C=C(O)Oc1cc(NC(C)=O)[nH]n1: CC(=O)Nc1cc(OC(C)=O)n[nH]1; -22.9; -23.8
CC(=O)NC1=CC([N+](=O)[O-])N=N1: CC(=O)Nc1cc([N+](=O)[O-])[nH]n1; -27.3; -26.9
CC(=O)N=C1CC(=[N+]([O-])O)N=N1: CC(=O)Nc1cc([N+](=O)[O-])[nH]n1; -40.6; -40.7
CC(O)=Nc1cc([N+](=O)[O-])[nH]n1: CC(=O)Nc1cc([N+](=O)[O-])[nH]n1; -6.9; -7.8
CC(O)=NC1=CC([N+](=O)[O-])N=N1: CC(=O)Nc1cc([N+](=O)[O-])[nH]n1; -36.6; -37.1
CC(=O)NC1=NN=C([N+](=O)[O-])C1: CC(=O)Nc1cc([N+](=O)[O-])n[nH]1; -18.4; -18.0
CC(O)=NC1=CC([N+](=O)[O-])N=N1: CC(=O)Nc1cc([N+](=O)[O-])n[nH]1; -36.9; -37.3
C=C(O)N=c1cc([N+](=O)[O-])[nH][nH]1: CC(=O)Nc1cc([N+](=O)[O-])n[nH]1; -45.1; -45.9
CC(=O)NC1=CC(=[N+]([O-])O)N=N1: CC(=O)Nc1cc([N+](=O)[O-])n[nH]1; -22.6; -22.8
CC(=O)Oc1cc(C#N)n[nH]1: CC(=O)Oc1cc(C#N)[nH]n1; 0.6; 0.3
C=C(O)Oc1cc(C#N)[nH]n1: CC(=O)Oc1cc(C#N)[nH]n1; -25.5; -25.8
C=C(O)Oc1cc(C#N)n[nH]1: CC(=O)Oc1cc(C#N)[nH]n1; -27.2; -27.7